## Computed reaction energies (isolated molecules, 298.15 K, ±3 kJ/mol)

reaction	ΔH (kJ/mol)	ΔG (kJ/mol)
COCOC(=O)NCC(F)(F)F + C -> CCNC(=O)OCOC + FC(F)F	29.6	20.1
COCOC(=O)NCC(F)(F)F + O -> COCOC(=O)O + NCC(F)(F)F	27.0	19.5
CCOC(=O)C=CNC(C)=O + Cl -> CCOC(=O)C(Cl)CNC(C)=O	-9.8	33.1
CCOC(=O)C=CNC(C)=O + O -> CC(=O)NC=CC(=O)O + CCO	20.2	14.1